Deprotonation enthalpies of C=CC(OC(=O)CC1CC1)C(F)F, calculated (gas phase, 298.15 K, machine-learned potential, ±0.6 kcal/mol)

{"ion_formed": "C=CC(OC(=O)[CH-]C1CC1)C(F)F", "atom": "C", "deprotonation_enthalpy_kcal_per_mol": 358.6}